Molecules relaxed and distorted: calculated positions (pm); atoms in the order of the SMILES, hydrogens last

## C=C[C@@H](C#N)C[C@H](C=C)OC(C)=O

1050 zJ higher:
atom x y z
C1 -51.0 -26.5 286.3
C2 -160.5 -47.7 187.4
C3 -155.7 -118.7 68.7
C4 -256.5 -193.3 52.6
N5 -368.6 -261.1 31.7
C6 -144.7 -25.5 -68.1
C7 -22.3 50.3 -66.2
C8 -10.0 143.5 -185.3
C9 11.4 276.8 -180.2
O10 92.8 -37.1 -60.9
C11 205.8 5.6 -8.5
C12 320.4 -104.9 -25.1
O13 218.1 110.8 42.4
H14 22.6 -102.4 263.6
H15 -64.2 17.6 355.6
H16 -235.5 16.5 205.2
H17 -72.5 -185.6 64.5
H18 -163.4 -89.4 -150.6
H19 -228.6 37.9 -71.5
H20 -2.6 119.8 18.9
H21 -15.1 102.8 -273.8
H22 21.8 334.1 -89.2
H23 33.2 323.7 -266.3
H24 343.9 -98.5 -125.7
H25 279.0 -194.0 -4.8
H26 402.3 -59.0 42.2

Relaxed:
atom x y z
C1 -60.2 -39.3 277.0
C2 -158.2 -37.6 187.0
C3 -153.5 -116.1 58.6
C4 -272.8 -200.7 46.4
N5 -368.2 -265.3 35.9
C6 -143.6 -24.7 -64.9
C7 -16.3 57.5 -65.5
C8 -6.6 144.9 -186.4
C9 15.6 275.9 -179.5
O10 92.8 -37.7 -66.5
C11 208.6 4.6 -11.2
C12 316.3 -98.2 -29.0
O13 221.9 110.9 43.4
H14 28.0 -100.3 262.8
H15 -65.6 20.5 366.8
H16 -246.0 24.0 202.3
H17 -66.5 -181.8 60.2
H18 -147.9 -85.9 -155.1
H19 -229.0 43.3 -67.1
H20 -8.0 117.7 24.8
H21 -18.3 95.5 -282.3
H22 29.3 325.0 -84.2
H23 21.2 336.7 -268.7
H24 346.9 -99.1 -133.5
H25 278.8 -197.3 -4.7
H26 401.2 -72.8 33.5

## O=C(CC(=O)c1cccs1)B(O)O

134 zJ higher:
atom x y z
O1 12.9 257.3 65.8
C2 85.5 178.9 2.6
C3 127.6 46.3 56.0
C4 67.2 -62.0 -34.6
O5 118.0 -100.5 -143.2
C6 -56.5 -133.2 18.9
C7 -120.7 -107.3 133.8
C8 -236.7 -194.9 143.5
C9 -243.4 -284.7 40.7
S10 -121.6 -264.7 -76.9
B11 143.7 223.5 -146.5
O12 115.9 355.5 -173.1
O13 195.4 145.9 -241.0
H14 105.9 37.4 154.7
H15 241.2 40.3 39.0
H16 -91.5 -32.7 210.9
H17 -300.0 -199.0 232.4
H18 -315.0 -358.1 26.6
H19 69.7 404.1 -98.7
H20 198.4 58.5 -215.4

Relaxed:
atom x y z
O1 22.8 252.3 68.8
C2 89.3 178.4 -1.7
C3 131.1 41.3 51.7
C4 69.3 -68.7 -31.7
O5 115.6 -96.3 -141.6
C6 -48.7 -136.8 19.7
C7 -120.7 -111.6 134.6
C8 -232.8 -196.4 147.5
C9 -243.2 -283.9 42.6
S10 -119.1 -263.9 -72.3
B11 136.0 230.7 -148.2
O12 115.0 361.7 -173.5
O13 194.6 152.3 -240.1
H14 103.8 35.1 156.6
H15 239.3 31.9 40.6
H16 -94.8 -34.4 205.4
H17 -302.4 -193.1 229.8
H18 -318.5 -359.6 27.6
H19 70.4 402.7 -98.7
H20 192.6 58.2 -217.3

## C=CCC(=O)OC(=O)CC(F)(F)F

Relaxed:
atom x y z
C1 116.7 -184.5 59.8
C2 43.5 -136.8 160.2
C3 -106.6 -133.5 159.6
C4 -161.9 6.9 163.8
O5 -249.0 46.3 234.3
O6 -94.4 100.6 83.4
C7 -65.0 69.3 -45.5
O8 -117.4 -18.6 -107.3
C9 39.3 165.1 -96.4
C10 81.7 138.5 -238.4
F11 -19.1 150.8 -324.5
F12 134.0 16.8 -252.9
F13 175.9 226.9 -274.1
H14 224.6 -185.9 65.0
H15 70.5 -223.6 -30.0
H16 92.4 -97.5 248.6
H17 -148.0 -184.0 246.7
H18 -144.9 -181.9 69.9
H19 0.9 266.8 -89.7
H20 127.0 158.6 -32.3

829 zJ higher:
atom x y z
C1 117.3 -179.7 64.9
C2 57.3 -137.2 167.7
C3 -114.0 -125.2 164.8
C4 -157.8 -0.7 163.8
O5 -246.0 50.3 239.0
O6 -99.4 93.2 92.8
C7 -72.3 61.9 -49.6
O8 -114.5 -15.2 -108.2
C9 45.7 151.0 -90.0
C10 83.3 151.5 -242.9
F11 -10.7 148.4 -331.5
F12 125.6 21.2 -255.5
F13 158.9 230.4 -274.5
H14 228.6 -185.7 71.9
H15 68.2 -206.1 -24.3
H16 90.9 -99.3 251.2
H17 -150.8 -183.6 245.3
H18 -141.5 -178.6 77.2
H19 1.3 261.0 -85.5
H20 128.1 151.4 -32.6